# Calculated electron affinities of radicals (gas phase, 298.15 K, ±2 kJ/mol)

radical: anion, electron affinity (kJ/mol)
[CH2]C(=O)NC=C=CC=O: [CH2-]C(=O)NC=C=CC=O, 222.1
CC(=O)[N]C=C=CC=O: CC(=O)[N-]C=C=CC=O, 296.8
[CH2]C(=O)NC=C=CCO: [CH2-]C(=O)NC=C=CCO, 195.6
CC(=O)[N]C=C=CCO: CC(=O)[N-]C=C=CCO, 259.2
CC(=O)NC=C=CC[O]: CC(=O)NC=C=CC[O-], 246.6
[CH2]C(=O)OC=C=CCl: [CH2-]C(=O)OC=C=CCl, 241.1
[CH2]C(=O)OC=C=Cc1cccs1: [CH2-]C(=O)OC=C=Cc1cccs1, 220.9